Computed isomers (isolated molecules, 298.15 K)

C10H9NS (±0.2 kcal/mol)

isomer: enthalpy above the lowest of these (kcal/mol)
C#CC/C=C\C=N/c1cccs1: 5.5
C#CC/C=C/C=N\c1cccs1: 2.6
C#CC/C=C\C=N\c1cccs1: 2.5
C#CC/C=C/C=N/c1cccs1: 0.0

C7H7NO4 (±0.2 kcal/mol)

C#CC[C@@H]1C(=O)OC[C@@H]1[N+](=O)[O-]: 0.8
C#CC[C@@H]1C(=O)OC[C@H]1[N+](=O)[O-]: 0.0

C6H10N2O4 (±0.5 kcal/mol)

O=[N+]([O-])[C@@H]1CCCC[C@H]1[N+](=O)[O-]: 140.4
O=[N+]([O-])[C@@H]1CCC[C@@H]([N+](=O)[O-])C1: 139.6
CC(=O)N[C@@H]1C[C@@H]([N+](=O)[O-])CO1: 83.3
COCC(=O)O/N=C\NC(C)=O: 63.3
CC(=O)OCNC(=O)[C@@H](N)C=O: 16.4
CC(=O)CNC(=O)OCC(N)=O: 3.6
CC(=O)CNC(=O)NCC(=O)O: 1.1
COC(=O)NC(=O)NCC(C)=O: 0.0

C14H10FN3O4 (±0.3 kcal/mol)

C=Cc1occ(C(N)=O)c1/C(=N/c1cccnc1F)C(=O)O: 1.4
C=Cc1occ(C(N)=O)c1/C(=N\c1cccnc1F)C(=O)O: 0.0

C5H9NOS (±0.18 kcal/mol)

CO/N=C\C=C/SC: 2.4
CO/N=C/C=C\SC: 1.8
CO/N=C/C=C/SC: 1.6
CO/N=C\C=C\SC: 0.0

C13H11N3O4 (±0.9 kcal/mol)

O=Cc1ccccc1N(C#C[N+](=O)[O-])C(=O)NC1CC1: 89.2
C#Cc1cnc2c(n1)[C@@H]1CC[C@@](C(=O)O)([N+](=O)[O-])[C@@H]1C2: 38.2
CO[C@@H](c1cc(C=O)nnn1)c1ccccc1C(=O)O: 0.0

C12H8ClN3O2 (±0.3 kcal/mol)

Cc1oc(/C=N\O)c(C#Cc2ccnnc2)c1Cl: 1.8
Cc1oc(/C=N/O)c(C#Cc2ccnnc2)c1Cl: 0.0

C13H11N5O3 (±0.9 kcal/mol)

c1cc(COc2ccncc2OCc2nnno2)ccn1: 55.9
CC(=O)[C@@H]1Cc2cnc(C(=O)Oc3ccnnn3)nc2C1: 23.0
C#CN(NC(N)=O)c1ccc2cc(N)c(C(=O)O)nc2c1: 0.0